Bonds broken and formed (computed, gas phase, 298.15 K, bond dissociation enthalpies in kcal/mol, from a machine-learned potential, ±0.6 kcal/mol)

CC(=O)c1ccc(C(N)=O)cn1 + O -> NC(=O)c1ccc(C(=O)O)nc1 + C; broken C-C in CC(=O)c1ccc(C(N)=O)cn1 88.9, O-H in O 118.6; formed C-O in NC(=O)c1ccc(C(=O)O)nc1 112.6, C-H in C 104.7; ΔH 207.5 - 217.3 = -9.8 kcal/mol